Calculated positions (Å) and forces (eV/Å, ±0.009), one bond to hydrogen stretched or pressed. Atoms in the order of the SMILES, hydrogens last

molecule,bond,relaxed length (Å),length (Å),"force on H, away from its neighbour (eV/Å)",energy above the relaxed shape (eV)
FC(F)(F)c1ccc(-c2ccco2)s1,C11–H18,1.075,1.397,-5.015,1.084
COC(=O)CC(=O)[C@@H](O)P(C)C,C11–H20,1.090,0.959,6.372,0.365

# FC(F)(F)c1ccc(-c2ccco2)s1

19
positions, forces
F 1.347 -3.840 -1.492 -0.005 0.002 0.003
C 1.673 -2.669 -2.054 -0.013 0.011 0.006
F 2.991 -2.674 -2.257 0.011 0.000 -0.004
F 1.079 -2.646 -3.254 -0.002 0.002 0.005
C 1.272 -1.510 -1.209 0.001 -0.026 -0.019
C 2.099 -0.560 -0.684 0.013 0.028 0.013
C 1.392 0.407 0.074 -0.059 -0.035 -0.014
C 0.041 0.163 0.106 0.045 -0.002 -0.017
C -0.980 0.932 0.775 -0.073 0.042 0.046
C -2.332 0.799 0.883 -0.190 -0.079 -0.017
C -2.777 1.892 1.688 -4.257 0.893 1.220
C -1.668 2.602 2.005 -0.154 0.237 0.188
O -0.560 2.033 1.458 -0.026 -0.043 -0.032
S -0.373 -1.246 -0.791 0.007 -0.009 -0.003
H 3.166 -0.558 -0.839 -0.009 -0.004 0.001
H 1.845 1.245 0.576 0.015 0.023 0.016
H -2.931 0.020 0.446 -0.004 -0.006 -0.008
H -4.087 2.184 2.077 4.709 -1.028 -1.384
H -1.499 3.492 2.581 -0.009 -0.005 -0.002

# COC(=O)CC(=O)[C@@H](O)P(C)C

25
positions, forces
C 3.502 -1.746 0.135 0.025 -0.012 0.002
O 2.994 -0.425 0.369 0.030 0.006 0.015
C 1.981 -0.078 -0.428 -0.036 0.023 -0.007
O 1.521 -0.783 -1.286 -0.003 -0.011 -0.013
C 1.517 1.327 -0.115 0.015 -0.005 -0.006
C 0.167 1.605 -0.730 -0.013 -0.013 0.004
O 0.049 1.995 -1.872 0.002 0.000 0.008
C -1.061 1.398 0.122 0.005 0.003 -0.030
O -2.208 1.810 -0.567 0.006 0.015 -0.021
P -1.146 -0.367 0.762 -0.028 -0.058 -0.057
C -2.730 -0.196 1.668 -0.867 -3.431 -4.961
C -1.733 -1.204 -0.753 0.028 -0.007 -0.031
H 2.720 -2.479 0.311 -0.010 -0.012 -0.005
H 4.314 -1.875 0.841 -0.013 0.013 -0.012
H 3.859 -1.837 -0.887 -0.006 0.003 0.017
H 1.504 1.455 0.966 0.000 0.002 0.013
H 2.241 2.021 -0.543 0.001 0.000 -0.005
H -0.925 2.007 1.026 -0.002 0.011 0.016
H -1.898 2.055 -1.452 -0.008 -0.009 0.026
H -2.592 0.341 2.451 0.892 3.571 5.202
H -3.498 0.254 1.042 -0.008 -0.052 -0.075
H -3.055 -1.186 1.988 -0.008 -0.032 -0.086
H -0.918 -1.267 -1.472 -0.012 -0.004 -0.005
H -2.580 -0.676 -1.190 0.009 -0.001 0.007
H -2.038 -2.217 -0.490 0.002 0.004 0.005